## Calculated isomers (isolated molecules, 298.15 K)

### C12H18OSSi (±1 kJ/mol)

{"isomer": "C=C(CO/C=C\\c1cccs1)[Si](C)(C)C", "relative_enthalpy_kj_per_mol": 0}
{"isomer": "C=C(CO/C=C/c1cccs1)[Si](C)(C)C", "relative_enthalpy_kj_per_mol": 6}

### C8H14ClNS (±0.9 kJ/mol)

{"isomer": "C=C[C@@H](S/C=C\\CCl)N(C)C", "relative_enthalpy_kj_per_mol": 0}
{"isomer": "C=C[C@@H](S/C=C/CCl)N(C)C", "relative_enthalpy_kj_per_mol": 3}

### C9H9N7O3 (±3 kJ/mol)

{"isomer": "COc1nc(C(N)=O)nn1C(=O)Nc1ccncn1", "relative_enthalpy_kj_per_mol": 0}
{"isomer": "NCN(C(=O)c1ncncc1C(=O)O)c1c[nH]nn1", "relative_enthalpy_kj_per_mol": 100}
{"isomer": "COC(=O)COc1cnnn1/C=N/c1cnncn1", "relative_enthalpy_kj_per_mol": 379}
{"isomer": "NC(=O)c1ccc(C[C@@H](n2cnnn2)[N+](=O)[O-])nc1", "relative_enthalpy_kj_per_mol": 400}

### C7H15NO2 (±0.8 kJ/mol)

{"isomer": "CCC/C(=N\\COC)OC", "relative_enthalpy_kj_per_mol": 0}
{"isomer": "CCC/C(=N/COC)OC", "relative_enthalpy_kj_per_mol": 16}

### C8H12FNO2 (±0.9 kJ/mol)

{"isomer": "CC(C)(C)[C@@H]1C(=O)NC(=O)[C@H]1F", "relative_enthalpy_kj_per_mol": 0}
{"isomer": "CC(C)(C)[C@@H]1C(=O)NC(=O)[C@@H]1F", "relative_enthalpy_kj_per_mol": 10}

### C10H9F6NO (±3 kJ/mol)

{"isomer": "N[C@@](O)(Cc1ccc(C(F)(F)F)cc1)C(F)(F)F", "relative_enthalpy_kj_per_mol": 0}
{"isomer": "C[C@@](F)(COC(F)(F)F)c1ccncc1C(F)F", "relative_enthalpy_kj_per_mol": 96}

### C5H10ClN3O2 (±0.9 kJ/mol)

{"isomer": "COC(=O)[C@@]1(Cl)NCN[C@H]1N", "relative_enthalpy_kj_per_mol": 0}
{"isomer": "COC(=O)[C@@]1(Cl)NCN[C@@H]1N", "relative_enthalpy_kj_per_mol": 6}

### C10H9ClO3 (±1 kJ/mol)

{"isomer": "O=C1OC[C@@H](Cl)[C@@H]1Oc1ccccc1", "relative_enthalpy_kj_per_mol": 0}
{"isomer": "O=C1OC[C@@H](Cl)[C@H]1Oc1ccccc1", "relative_enthalpy_kj_per_mol": 6}